Electron affinities of radicals, calculated (gas phase, 298.15 K, from a machine-learned potential, ±0.6 kcal/mol)

| radical | anion | electron affinity (kcal/mol) |
| --- | --- | --- |
| [O]CC=C=Cc1ccc([N+](=O)[O-])cc1 | O=[N+]([O-])c1ccc(C=C=CC[O-])cc1 | 62.2 |